Deprotonation enthalpies, calculated (gas phase, 298.15 K, ±2 kJ/mol)

**CS(=O)(=O)C1CCCC(N=[N+]=[N-])C1**

| ion formed | atom | deprotonation enthalpy (kJ/mol) |
| --- | --- | --- |
| [CH2-]S(=O)(=O)C1CCCC(N=[N+]=[N-])C1 | C | 1511.0 |
| CS(=O)(=O)[C-]1CCCC(N=[N+]=[N-])C1 | C | 1513.8 |

**CS(=O)(=O)C1CCCC(O)C1**

| ion formed | atom | deprotonation enthalpy (kJ/mol) |
| --- | --- | --- |
| CS(=O)(=O)C1CCCC([O-])C1 | O | 1511.0 |
| CS(=O)(=O)[C-]1CCCC(O)C1 | C | 1511.5 |
| [CH2-]S(=O)(=O)C1CCCC(O)C1 | C | 1521.2 |

**CS(=O)(=O)C1CCCC(S(C)(=O)=O)C1**

| ion formed | atom | deprotonation enthalpy (kJ/mol) |
| --- | --- | --- |
| CS(=O)(=O)[C-]1CCCC(S(C)(=O)=O)C1 | C | 1498.8 |
| [CH2-]S(=O)(=O)C1CCCC(S(C)(=O)=O)C1 | C | 1499.7 |

**CS(=O)(=O)C1CCCC(S)C1**

| ion formed | atom | deprotonation enthalpy (kJ/mol) |
| --- | --- | --- |
| CS(=O)(=O)C1CCCC([S-])C1 | S | 1434.9 |
| [CH2-]S(=O)(=O)C1CCCC(S)C1 | C | 1518.1 |
| CS(=O)(=O)[C-]1CCCC(S)C1 | C | 1521.7 |

**CS(=O)(=O)OC1CCCC(N)C1**

| ion formed | atom | deprotonation enthalpy (kJ/mol) |
| --- | --- | --- |
| [CH2-]S(=O)(=O)OC1CCCC(N)C1 | C | 1518.4 |
| CS(=O)(=O)OC1CCCC([NH-])C1 | N | 1588.9 |

**CSC1CCCC(C(=O)N=[N+]=[N-])C1**

| ion formed | atom | deprotonation enthalpy (kJ/mol) |
| --- | --- | --- |
| CSC1CCC[C-](C(=O)N=[N+]=[N-])C1 | C | 1471.4 |

**CSC1CCCC(C(=O)O)C1**

| ion formed | atom | deprotonation enthalpy (kJ/mol) |
| --- | --- | --- |
| CSC1CCCC(C(=O)[O-])C1 | O | 1420.2 |
| CSC1CCC[C-](C(=O)O)C1 | C | 1519.4 |

**CSC1CCCC(C(C)=O)C1**

| ion formed | atom | deprotonation enthalpy (kJ/mol) |
| --- | --- | --- |
| CSC1CCC[C-](C(C)=O)C1 | C | 1515.8 |
| [CH2-]C(=O)C1CCCC(SC)C1 | C | 1519.0 |